## Calculated bond lengths and angles (isolated molecules, atoms numbered as in the SMILES, hydrogens last)

### C=C[C@@H](CO)[C@@H]1[C@@H](C)[C@H](C(C)(C)CS)C[C@@]1(/C=N\O)NC(C)=O

bond: length (Å)
C1=C2: 1.334
C2-C3: 1.502
C3-C4: 1.531
C4-O5: 1.412
C3-C6: 1.540
C6-C7: 1.540
C7-C8: 1.524
C7-C9: 1.552
C9-C10: 1.544
C10-C11: 1.531
C10-C12: 1.528
C10-C13: 1.540
C13-S14: 1.816
C9-C15: 1.548
C15-C16: 1.548
C16-C17: 1.516
C17=N18: 1.276
N18-O19: 1.415
C16-N20: 1.465
N20-C21: 1.351
C21-C22: 1.508
C21=O23: 1.227
C16-C6: 1.547
C1-H24: 1.081
C1-H25: 1.081
C2-H26: 1.087
C3-H27: 1.095
C4-H28: 1.093
C4-H29: 1.090
O5-H30: 0.965
C6-H31: 1.091
C7-H32: 1.095
C8-H33: 1.091
C8-H34: 1.090
C8-H35: 1.086
C9-H36: 1.093
C11-H37: 1.089
C11-H38: 1.090
C11-H39: 1.091
C12-H40: 1.092
C12-H41: 1.089
C12-H42: 1.089
C13-H43: 1.091
C13-H44: 1.089
S14-H45: 1.337
C15-H46: 1.088
C15-H47: 1.090
C17-H48: 1.079
O19-H49: 0.960
N20-H50: 1.006
C22-H51: 1.087
C22-H52: 1.087
C22-H53: 1.089

angle: value (degrees)
C1-C2-C3: 126.5
C2-C3-C4: 113.0
C2-C3-C6: 115.2
C4-C3-C6: 112.8
C3-C4-O5: 112.2
C3-C6-C7: 116.2
C3-C6-C16: 121.1
C7-C6-C16: 102.8
C6-C7-C8: 111.2
C6-C7-C9: 103.4
C8-C7-C9: 113.6
C7-C9-C10: 117.0
C7-C9-C15: 105.6
C10-C9-C15: 114.0

### C=C[C@@H](CO)[C@@H]1[C@H](C)[C@@H](C(C)(C)CS)C[C@@]1(/C=N/O)NC(C)=O

bond: length (Å)
C1=C2: 1.332
C2-C3: 1.508
C3-C4: 1.526
C4-O5: 1.417
C3-C6: 1.540
C6-C7: 1.550
C7-C8: 1.528
C7-C9: 1.556
C9-C10: 1.543
C10-C11: 1.532
C10-C12: 1.527
C10-C13: 1.537
C13-S14: 1.818
C9-C15: 1.535
C15-C16: 1.539
C16-C17: 1.502
C17=N18: 1.271
N18-O19: 1.399
C16-N20: 1.452
N20-C21: 1.356
C21-C22: 1.509
C21=O23: 1.223
C16-C6: 1.556
C1-H24: 1.081
C1-H25: 1.080
C2-H26: 1.083
C3-H27: 1.098
C4-H28: 1.092
C4-H29: 1.090
O5-H30: 0.959
C6-H31: 1.093
C7-H32: 1.090
C8-H33: 1.090
C8-H34: 1.090
C8-H35: 1.090
C9-H36: 1.094
C11-H37: 1.090
C11-H38: 1.091
C11-H39: 1.090
C12-H40: 1.090
C12-H41: 1.091
C12-H42: 1.090
C13-H43: 1.091
C13-H44: 1.089
S14-H45: 1.337
C15-H46: 1.091
C15-H47: 1.087
C17-H48: 1.086
O19-H49: 0.960
N20-H50: 1.006
C22-H51: 1.088
C22-H52: 1.086
C22-H53: 1.090

angle: value (degrees)
C1-C2-C3: 126.3
C2-C3-C4: 112.6
C2-C3-C6: 112.9
C4-C3-C6: 107.9
C3-C4-O5: 114.1
C3-C6-C7: 115.5
C3-C6-C16: 117.6
C7-C6-C16: 105.1
C6-C7-C8: 116.2
C6-C7-C9: 105.5
C8-C7-C9: 111.3
C7-C9-C10: 114.5
C7-C9-C15: 106.5
C10-C9-C15: 113.4

### C=C[C@@H](CO)[C@@H]1[C@H](C)[C@H](C(C)(C)CS)C[C@@]1(/C=N\O)NC(C)=O

bond: length (Å)
C1=C2: 1.333
C2-C3: 1.501
C3-C4: 1.535
C4-O5: 1.417
C3-C6: 1.532
C6-C7: 1.541
C7-C8: 1.528
C7-C9: 1.543
C9-C10: 1.548
C10-C11: 1.531
C10-C12: 1.528
C10-C13: 1.537
C13-S14: 1.821
C9-C15: 1.533
C15-C16: 1.562
C16-C17: 1.514
C17=N18: 1.277
N18-O19: 1.406
C16-N20: 1.464
N20-C21: 1.355
C21-C22: 1.511
C21=O23: 1.222
C16-C6: 1.557
C1-H24: 1.083
C1-H25: 1.081
C2-H26: 1.086
C3-H27: 1.094
C4-H28: 1.093
C4-H29: 1.089
O5-H30: 0.959
C6-H31: 1.090
C7-H32: 1.091
C8-H33: 1.089
C8-H34: 1.091
C8-H35: 1.091
C9-H36: 1.093
C11-H37: 1.090
C11-H38: 1.089
C11-H39: 1.092
C12-H40: 1.089
C12-H41: 1.091
C12-H42: 1.091
C13-H43: 1.088
C13-H44: 1.087
S14-H45: 1.336
C15-H46: 1.086
C15-H47: 1.089
C17-H48: 1.081
O19-H49: 0.960
N20-H50: 1.004
C22-H51: 1.088
C22-H52: 1.087
C22-H53: 1.088

angle: value (degrees)
C1-C2-C3: 124.6
C2-C3-C4: 110.0
C2-C3-C6: 111.5
C4-C3-C6: 110.4
C3-C4-O5: 113.5
C3-C6-C7: 116.9
C3-C6-C16: 117.0
C7-C6-C16: 104.9
C6-C7-C8: 113.6
C6-C7-C9: 99.7
C8-C7-C9: 116.1
C7-C9-C10: 120.8
C7-C9-C15: 103.9
C10-C9-C15: 116.6